Conformers (calculated, gas phase, atoms numbered as in the SMILES, hydrogens last, ±0.4 kJ/mol)

C[C@@H](O[C@]12CCC[C@@]1(/N=N/c1ccc(F)[nH]1)C2)C(N)=O:

conformer: shape | ΔE (kJ/mol)
1: C1-C2-O3-C4 -109°; C2-O3-C4-C5 68°; C7-C8-N9-N10 10°; N9-N10-C11-C12 -176°; C1-C2-C18-N19 -125° | 0.0
2: C1-C2-O3-C4 -148°; C2-O3-C4-C5 70°; C7-C8-N9-N10 9°; N9-N10-C11-C12 -177°; C1-C2-C18-N19 107°; hydrogen bond N16-H···O20 2.01 Å | 8.3
3: C1-C2-O3-C4 -127°; C2-O3-C4-C5 86°; C7-C8-N9-N10 27°; N9-N10-C11-C12 -169°; C1-C2-C18-N19 -95°; hydrogen bond N16-H···O20 1.85 Å | 10.1
4: C1-C2-O3-C4 46°; C2-O3-C4-C5 53°; C7-C8-N9-N10 5°; N9-N10-C11-C12 179°; C1-C2-C18-N19 -161° | 16.0

C=CCC1=C[C@@H](C(C)(C)C)C1:

1: C1-C2-C3-C4 -116°; C2-C3-C4-C5 -117°; C5-C6-C7-C8 46° | 0.0
2: C1-C2-C3-C4 117°; C2-C3-C4-C5 -9°; C5-C6-C7-C8 -73° | 0.2
3: C1-C2-C3-C4 114°; C2-C3-C4-C5 115°; C5-C6-C7-C8 167° | 0.6
4: C1-C2-C3-C4 14°; C2-C3-C4-C5 -113°; C5-C6-C7-C8 49° | 0.7
5: C1-C2-C3-C4 -13°; C2-C3-C4-C5 108°; C5-C6-C7-C8 -74° | 1.8

CO/C(CC#N)=N/CO:

1: C1-O2-C3-C4 177°; O2-C3-C4-C5 -95°; C3-N7-C8-O9 72°; N7-C8-O9-H17 62° | 0.0
2: C1-O2-C3-C4 178°; O2-C3-C4-C5 -110°; C3-N7-C8-O9 0°; N7-C8-O9-H17 -86° | 0.0
3: C1-O2-C3-C4 -178°; O2-C3-C4-C5 80°; C3-N7-C8-O9 52°; N7-C8-O9-H17 65° | 1.0
4: C1-O2-C3-C4 179°; O2-C3-C4-C5 118°; C3-N7-C8-O9 -145°; N7-C8-O9-H17 -47° | 1.8

CO/C(CC#N)=N\CO:

1: C1-O2-C3-C4 12°; O2-C3-C4-C5 66°; C3-N7-C8-O9 167°; N7-C8-O9-H17 43° | 0.0
2: C1-O2-C3-C4 3°; O2-C3-C4-C5 67°; C3-N7-C8-O9 59°; N7-C8-O9-H17 -67° | 3.9
3: C1-O2-C3-C4 1°; O2-C3-C4-C5 -180°; C3-N7-C8-O9 180°; N7-C8-O9-H17 2° | 8.2

Cc1cnc(C(C)(C)C)c(OCc2ccc3cnoc3n2)c1:

1: N4-C5-C6-C7 -2°; C5-C10-O11-C12 -176°; C10-O11-C12-C13 69°; O11-C12-C13-C14 28° | 0.0
2: N4-C5-C6-C7 -117°; C5-C10-O11-C12 177°; C10-O11-C12-C13 -71°; O11-C12-C13-C14 -25° | 0.0
3: N4-C5-C6-C7 0°; C5-C10-O11-C12 -177°; C10-O11-C12-C13 177°; O11-C12-C13-C14 2° | 2.3